A relaxed molecule, calculated positions (Å). Atoms in the order of the SMILES, hydrogens last

**O=[N+]([O-])c1ccc(-c2ncccc2[SiH3])cc1**

atom x y z
O1 4.07 -1.32 -3.13
N2 2.90 -1.06 -3.36
O3 2.42 -0.96 -4.48
C4 2.01 -0.84 -2.22
C5 0.68 -0.53 -2.46
C6 -0.16 -0.32 -1.37
C7 0.33 -0.43 -0.06
C8 -0.55 -0.21 1.11
N9 -0.40 -1.10 2.10
C10 -1.18 -0.98 3.17
C11 -2.13 0.01 3.32
C12 -2.26 0.95 2.31
C13 -1.46 0.87 1.16
Si14 -1.57 2.27 -0.08
C15 1.67 -0.78 0.14
C16 2.52 -0.98 -0.93
H17 0.32 -0.46 -3.47
H18 -1.20 -0.11 -1.54
H19 -1.02 -1.72 3.95
H20 -2.74 0.06 4.21
H21 -2.96 1.77 2.42
H22 -0.23 2.68 -0.53
H23 -2.24 3.38 0.62
H24 -2.39 1.91 -1.26
H25 2.03 -0.89 1.15
H26 3.56 -1.23 -0.80

Double bond: O1=N2
Aromatic bonds: C4:C5, C4:C16, C5:C6, C6:C7, C7:C15, C8:N9, C8:C13, N9:C10, C10:C11, C11:C12, C12:C13, C15:C16

Angles: O1–N2–O3 125°, O1–N2–C4 118°, O3–N2–C4 118°, N2–C4–C5 119°, N2–C4–C16 119°, C5–C4–C16 122°, C4–C5–C6 118°, C5–C6–C7 121°, C6–C7–C8 121°, C6–C7–C15 119°, C8–C7–C15 120°, C7–C8–N9 115°, C7–C8–C13 122°, N9–C8–C13 124°, C8–N9–C10 118°, N9–C10–C11 124°, C10–C11–C12 118°, C11–C12–C13 120°, C8–C13–C12 116°, C8–C13–Si14 126°, C12–C13–Si14 118°, C7–C15–C16 121°, C4–C16–C15 119°